Computed isomers (gas phase, 298.15 K)

C2H2N4OS (±0.016 eV)

| isomer | enthalpy above the lowest of these (eV) |
| --- | --- |
| O/N=C/c1nnsn1 | 1.760 |
| NC(=O)c1nnns1 | 0.000 |

C11H21N3 (±0.01 eV)

| isomer | enthalpy above the lowest of these (eV) |
| --- | --- |
| C1C[C@H]2CCNCN[C@@]23CNC[C@H]3C1 | 0.000 |
| C1C[C@H]2CCNCN[C@]23CNC[C@@H]3C1 | 0.017 |
| C1C[C@H]2CCNCN[C@@]23CNC[C@@H]3C1 | 0.492 |
| C1C[C@H]2CCNCN[C@]23CNC[C@H]3C1 | 0.088 |

C12H13N5S (±0.03 eV)

| isomer | enthalpy above the lowest of these (eV) |
| --- | --- |
| c1cnc(CS[C@H]2CCCc3nncnc32)nc1 | 0.000 |
| C#Cc1cc(CN)cc(SCc2nc[nH]n2)c1N | 0.627 |
| C=C[C@](C)(c1nccc2nnc(N)nc12)[C@@H]1CS1 | 0.813 |
| CC(C)c1nc(C#Cc2csnn2)cnc1CN | 1.693 |
| N#Cn1ccc(CN2CCCCc3nscc32)n1 | 0.735 |

C16H30N2O (±0.013 eV)

| isomer | enthalpy above the lowest of these (eV) |
| --- | --- |
| C1CCN[C@H](OC[C@H]2C[C@@H]3CCCC[C@H]3CN2)CC1 | 0.000 |
| C1CCN[C@H](OC[C@H]2C[C@H]3CCCC[C@@H]3CN2)CC1 | 0.018 |
| C1CCN[C@H](OC[C@H]2C[C@H]3CCCC[C@H]3CN2)CC1 | 0.332 |
| C1CCN[C@H](OC[C@@H]2C[C@H]3CCCC[C@H]3CN2)CC1 | 0.328 |

C18H29N5 (±0.014 eV)

| isomer | enthalpy above the lowest of these (eV) |
| --- | --- |
| Nc1cnn(/C=C/[C@H]2CCC[C@@]34CCCCN[C@@H]3NCC[C@H]24)c1 | 0.109 |
| Nc1cnn(/C=C/[C@H]2CCC[C@]34CCCCN[C@@H]3NCC[C@H]24)c1 | 0.226 |
| Nc1cnn(/C=C/[C@H]2CCC[C@@]34CCCCN[C@H]3NCC[C@H]24)c1 | 0.250 |
| Nc1cnn(/C=C/[C@H]2CCC[C@]34CCCCN[C@H]3NCC[C@@H]24)c1 | 0.000 |

C9H11ClO (±0.02 eV)

| isomer | enthalpy above the lowest of these (eV) |
| --- | --- |
| C=CCC[C@H](Cl)c1ccco1 | 0.000 |
| C#C[C@H]1[C@H]2CCO[C@H]2C[C@@H]1Cl | 0.686 |

C6H11NO3 (±0.02 eV)

| isomer | enthalpy above the lowest of these (eV) |
| --- | --- |
| NCC/C(O)=C/CC(=O)O | 0.000 |
| CC(=O)O/C=C(\O)CCN | 0.493 |
| CC(=O)NC/C(O)=C/CO | 0.309 |

C13H18O2S (±0.011 eV)

| isomer | enthalpy above the lowest of these (eV) |
| --- | --- |
| CS(=O)(=O)[C@H]1CCC[C@@H](c2ccccc2)C1 | 0.000 |
| CS(=O)(=O)[C@H]1CCC[C@H](c2ccccc2)C1 | 0.105 |